Relaxed molecules, calculated positions (Å). Atoms in no particular order

atom x y z
H1 -2.122 0.022 0.032
C2 -0.534 -0.600 -1.300
H3 1.314 1.295 2.964
H4 0.544 -0.681 -1.399
H5 -3.769 -1.327 -1.102
F6 3.767 2.172 2.314
C7 1.145 0.433 1.033
H8 -3.606 -1.973 -3.409
C9 -1.306 -1.019 -2.324
C10 -1.045 -0.038 -0.066
H11 -3.655 0.347 -2.807
C12 -0.302 0.418 0.966
H13 1.708 0.051 0.190
F14 3.744 0.184 3.206
H15 -0.820 0.816 1.831
H16 -0.783 -1.408 -3.192
H17 3.764 0.496 1.240
Si18 -3.166 -0.988 -2.405
C19 1.820 0.900 2.091
C20 3.302 0.904 2.138

Bonds of each atom but hydrogen, with their lengths:
C2: H4 1.086, C9 1.349, C10 1.449
F6: C20 1.362
C7: C12 1.449, H13 1.083, C19 1.339
C9: C2 1.349, H16 1.085, Si18 1.862
C10: H1 1.083, C2 1.449, C12 1.351
C12: C7 1.449, C10 1.351, H15 1.084
F14: C20 1.362
Si18: H5 1.475, H8 1.474, C9 1.862, H11 1.477
C19: H3 1.084, C7 1.339, C20 1.483
C20: F6 1.362, F14 1.362, H17 1.089, C19 1.483

Double bonds: C2=C9, C7=C19, C10=C12

C19=C7 E: C20 and C12 on opposite sides
C12=C10 Z: C7 and C2 on the same side
C2=C9 Z: C10 and Si18 on the same side

SMILES: FC(F)/C=C/C=C\C=C/[SiH3]

Atoms in the order of the SMILES: F6, C20, F14, C19, C7, C12, C10, C2, C9, Si18


atom x y z
H1 -4.291 -1.158 1.420
O2 1.297 0.051 0.037
C3 -2.203 -1.764 1.069
H4 1.027 0.036 -2.006
H5 -0.202 0.388 1.323
H6 2.692 -0.196 -1.368
C7 -1.067 -1.659 0.088
H8 2.838 2.123 0.374
H9 -3.325 -0.041 0.313
O10 1.947 1.717 -1.459
H11 -1.259 -2.340 -0.742
H12 -2.365 -2.762 1.463
H13 3.116 3.282 -0.945
C14 -3.328 -0.836 1.045
C15 1.754 0.353 -1.260
H16 -0.131 -1.964 0.560
C17 3.024 2.230 -0.694
O18 -0.944 -0.357 -0.451
H19 3.954 1.714 -0.947
H20 -0.196 1.463 -0.117
O21 -2.303 -0.728 2.044
C22 -0.035 0.451 0.251

Bonds of each atom but hydrogen, with their lengths:
O2: C15 1.408, C22 1.407
C3: C7 1.505, H12 1.085, C14 1.459, O21 1.426
C7: C3 1.505, H11 1.091, H16 1.092, O18 1.415
O10: C15 1.392, C17 1.417
C14: H1 1.082, C3 1.459, H9 1.081, O21 1.435
C15: O2 1.408, H4 1.089, H6 1.092, O10 1.392
C17: H8 1.089, O10 1.417, H13 1.085, H19 1.093
O18: C7 1.415, C22 1.404
O21: C3 1.426, C14 1.435
C22: O2 1.407, H5 1.087, O18 1.404, H20 1.089

SMILES: COCOCOC[C@@H]1CO1

Atoms in the order of the SMILES: C17, O10, C15, O2, C22, O18, C7, C3, C14, O21